# Conformers, computed (isolated molecules, atoms numbered as in the SMILES, hydrogens last, from a machine-learned potential, ±0.4 kJ/mol)

## COC(=O)N1CCO[C@H](SC)C1

conformer: shape, relative energy (kJ/mol)
- 1: C1-O2-C3-O4 3°; O2-C3-N5-C6 169°; O8-C9-S10-C11 55°, 0.00
- 2: C1-O2-C3-O4 -2°; O2-C3-N5-C6 11°; O8-C9-S10-C11 62°, 2.35
- 3: C1-O2-C3-O4 -1°; O2-C3-N5-C6 170°; O8-C9-S10-C11 66°, 4.23
- 4: C1-O2-C3-O4 0°; O2-C3-N5-C6 -170°; O8-C9-S10-C11 65°, 4.85
- 5: C1-O2-C3-O4 1°; O2-C3-N5-C6 -13°; O8-C9-S10-C11 66°, 5.12

## COC(=O)N1CCO[C@H](c2ccccc2)C1

- 1: C1-O2-C3-O4 -2°; O2-C3-N5-C6 176°; O8-C9-C10-C11 -19°, 0.00
- 2: C1-O2-C3-O4 1°; O2-C3-N5-C6 -173°; O8-C9-C10-C11 -24°, 0.23
- 3: C1-O2-C3-O4 1°; O2-C3-N5-C6 -10°; O8-C9-C10-C11 -31°, 0.27
- 4: C1-O2-C3-O4 -2°; O2-C3-N5-C6 16°; O8-C9-C10-C11 -17°, 0.46
- 5: C1-O2-C3-O4 0°; O2-C3-N5-C6 -174°; O8-C9-C10-C11 -134°, 5.72

## COC(=O)N1CCOCC1

- 1: C1-O2-C3-O4 -1°; O2-C3-N5-C6 13°, 0.00
- 2: C1-O2-C3-O4 1°; O2-C3-N5-C6 -177°, 20.71

## CO[C@H]1CN(C(=O)O)CCO1

- 1: C1-O2-C3-C4 174°; C4-N5-C6-O7 174°; N5-C6-O8-H18 -179°, 0.00
- 2: C1-O2-C3-C4 174°; C4-N5-C6-O7 -6°; N5-C6-O8-H18 179°, 0.74
- 3: C1-O2-C3-C4 171°; C4-N5-C6-O7 0°; N5-C6-O8-H18 180°, 7.19
- 4: C1-O2-C3-C4 173°; C4-N5-C6-O7 -9°; N5-C6-O8-H18 179°, 11.11
- 5: C1-O2-C3-C4 -64°; C4-N5-C6-O7 -6°; N5-C6-O8-H18 179°, 12.57

## CO[C@H]1CN(C(F)(F)F)CCO1

- 1: C1-O2-C3-C4 173°; C4-N5-C6-F7 -64°; O2 on C3 axial; C6 on N5 equatorial, 0.00
- 2: C1-O2-C3-C4 66°; C4-N5-C6-F7 57°; O2 on C3 axial; C6 on N5 equatorial, 12.62
- 3: C1-O2-C3-C4 171°; C4-N5-C6-F7 52°, 17.13
- 4: C1-O2-C3-C4 173°; C4-N5-C6-F7 -70°, 21.72

## CO[C@H]1CN(Cc2ccccc2)CCO1

- 1: C1-O2-C3-C4 175°; C4-N5-C6-C7 171°; N5-C6-C7-C8 -52°; O2 on C3 axial; C6 on N5 equatorial, 0.00
- 2: C1-O2-C3-C4 173°; C4-N5-C6-C7 65°; N5-C6-C7-C8 51°; O2 on C3 axial; C6 on N5 equatorial, 0.51
- 3: C1-O2-C3-C4 174°; C4-N5-C6-C7 -166°; N5-C6-C7-C8 51°; O2 on C3 axial; C6 on N5 axial, 7.35
- 4: C1-O2-C3-C4 -63°; C4-N5-C6-C7 -170°; N5-C6-C7-C8 -129°; O2 on C3 equatorial; C6 on N5 equatorial, 10.49
- 5: C1-O2-C3-C4 61°; C4-N5-C6-C7 67°; N5-C6-C7-C8 53°; O2 on C3 axial; C6 on N5 equatorial, 10.86